Enthalpies of isomers, calculated (isolated molecules, 298.15 K):

C8H11F3N2O (±3 kJ/mol)

isomer: ΔH relative to the lowest isomer listed (kJ/mol)
CC(C)(COC(F)(F)F)c1ccn[nH]1: 0.0
CC(C)(COC(F)(F)F)c1cn[nH]c1: 7.4
CC(C)(COC(F)(F)F)n1cccn1: 10.6

C5H6FNO4 (±0.9 kJ/mol)

O=C(/C=C(\O)[N+](=O)[O-])CCF: 0.0
O=C(/C=C(/O)[N+](=O)[O-])CCF: 37.2